Conformers, computed (gas phase, atoms numbered as in the SMILES, hydrogens last, from a machine-learned potential, ±0.4 kJ/mol)

CC(C)c1ccc(Cc2ccccc2)cc1

conformer: shape | relative energy (kJ/mol)
1: C1-C2-C4-C5 -63°; C6-C7-C8-C9 -63°; C7-C8-C9-C10 -62° | 0.0
2: C1-C2-C4-C5 115°; C6-C7-C8-C9 -58°; C7-C8-C9-C10 -52° | 0.2
3: C1-C2-C4-C5 122°; C6-C7-C8-C9 143°; C7-C8-C9-C10 122° | 0.4
4: C1-C2-C4-C5 139°; C6-C7-C8-C9 60°; C7-C8-C9-C10 50° | 1.0
5: C1-C2-C4-C5 -158°; C6-C7-C8-C9 49°; C7-C8-C9-C10 66° | 1.7

CCc1ccc(-c2ccc(C(F)(F)F)cc2)cc1

1: C1-C2-C3-C4 -75°; C5-C6-C7-C8 -36°; C9-C10-C11-F12 152° | 0.0
2: C1-C2-C3-C4 -150°; C5-C6-C7-C8 -142°; C9-C10-C11-F12 -82° | 3.3

CCc1ccc(Br)cc1

1: C1-C2-C3-C4 -88° | 0.0
2: C1-C2-C3-C4 1° | 3.2